Electron affinities of radicals (computed, gas phase, 298.15 K, ±0.5 kcal/mol):

radical	anion	electron affinity (kcal/mol)
O=C(NC[S])OCS	O=C(NC[S-])OCS	61.0
O=C(NCS)OC[S]	O=C(NCS)OC[S-]	62.5
O=C(NC[S])OC[N+](=O)[O-]	O=C(NC[S-])OC[N+](=O)[O-]	65.1
O=C([N]CS)OCS	O=C([N-]CS)OCS	76.5
O=C([N]CS)OC[N+](=O)[O-]	O=C([N-]CS)OC[N+](=O)[O-]	83.8
O=C([N]C[N+](=O)[O-])OCC(F)(F)F	O=C([N-]C[N+](=O)[O-])OCC(F)(F)F	90.7